**Bonds broken and formed, calculated (gas phase, 298.15 K, bond dissociation enthalpies in kJ/mol, ±2 kJ/mol)**

CCCC=CCCO + chloromethane (CCl) → ethane (CC) + OCCC=CCCCl: ΔH -5.5 kJ/mol
  broken: C-C in CCCC=CCCO 376.0, C-Cl in chloromethane (CCl) 349.7
  formed: C-C in ethane (CC) 376.5, C-Cl in OCCC=CCCCl 354.7